**Proton affinities of CS(=O)(=O)C1CO1 (computed, isolated molecules, 298.15 K, ±0.019 eV)**

ion formed: atom | proton affinity (eV)
CS(=O)(=[OH+])C1CO1: O | 8.146
CS(=O)(=O)C1C[OH+]1: O | 7.863